**Computed enthalpies of isomers (isolated molecules, 298.15 K)**

C8H15BrO2 (±0.9 kJ/mol)

isomer                           ΔH relative to the lowest isomer listed (kJ/mol)
CO[C@@H]1C[C@H](CO)CC[C@H]1Br    2
CO[C@@H]1C[C@@H](CO)CC[C@H]1Br   0
CO[C@@H]1C[C@@H](CO)CC[C@@H]1Br  2
CO[C@@H]1C[C@H](CO)CC[C@@H]1Br   1

C12H14F3N (±3 kJ/mol)

isomer                                  ΔH relative to the lowest isomer listed (kJ/mol)
N[C@@H](Cc1ccc(C(F)(F)F)cc1)C1CC1       33
CN(C)[C@@H]1C[C@@H]1c1ccc(C(F)(F)F)cc1  79
C=C(C)[C@@H](N)Cc1ccc(C(F)(F)F)cc1      0

C9H19OPSi (±0.9 kJ/mol)

isomer                            ΔH relative to the lowest isomer listed (kJ/mol)
CP(C)[C@@H](C=O)/C=C\[Si](C)(C)C  9
CP(C)[C@@H](C=O)/C=C/[Si](C)(C)C  0